Bonds broken and formed (calculated, isolated molecules, 298.15 K, bond dissociation enthalpies in kJ/mol, from a machine-learned potential, ±2 kJ/mol)

COCOC(=O)CO + Cl (hydrogen chloride) → O=C(CO)OCCl + CO (methanol): ΔH 22.6 kJ/mol
  broken: C-O in COCOC(=O)CO 374.1, Cl-H in Cl (hydrogen chloride) 431.1
  formed: C-Cl in O=C(CO)OCCl 344.5, O-H in CO (methanol) 438.1